Proton affinities of NC(=O)CC1CCC(C(N)=O)CC1, computed (gas phase, 298.15 K, machine-learned potential, ±0.6 kcal/mol)

| ion formed | atom | proton affinity (kcal/mol) |
| --- | --- | --- |
| NC(=O)CC1CCC(C(N)=[OH+])CC1 | O | 226.9 |